**Computed bonds broken and formed (gas phase, 298.15 K, bond dissociation enthalpies in kJ/mol, ±1.9 kJ/mol)**

Cc1ncccc1S + hydrogen ([H][H]) -> 3-mercaptopyridine (Sc1cccnc1) + methane (C)
Broken: C-C in Cc1ncccc1S 417, H-H in hydrogen ([H][H]) 435
Formed: C-H in 3-mercaptopyridine (Sc1cccnc1) 448, C-H in methane (C) 438
ΔH = 852 - 886 = -34 kJ/mol